**Bond dissociation enthalpy by substituent, computed (isolated molecules, 298.15 K, ±0.02 eV)**

substituent: molecule, product, bond dissociation enthalpy (eV)
- methyl: Cc1ccc(C(C)C)nc1, Cc1[c]nc(C(C)C)cc1 + [H], 4.609
- tert-butyl: CC(C)c1ccc(C(C)(C)C)cn1, CC(C)c1ccc(C(C)(C)C)[c]n1 + [H], 4.548
- chloro: CC(C)c1ccc(Cl)cn1, CC(C)c1ccc(Cl)[c]n1 + [H], 4.682
- phenyl: CC(C)c1ccc(-c2ccccc2)cn1, CC(C)c1ccc(-c2ccccc2)[c]n1 + [H], 4.600
- aminomethyl: CC(C)c1ccc(CN)cn1, CC(C)c1ccc(CN)[c]n1 + [H], 4.612
- formyl: CC(C)c1ccc(C=O)cn1, CC(C)c1ccc(C=O)[c]n1 + [H], 4.630
- acetamido: CC(=O)Nc1ccc(C(C)C)nc1, CC(=O)Nc1[c]nc(C(C)C)cc1 + [H], 4.565
- H: CC(C)c1ccccn1 (2-isopropylpyridine), CC(C)c1ccc[c]n1 + [H], 4.629

- acetamido: C#CCC(O)CNC(C)=O, C#C[CH2] + CC(=O)NC[CH]O, 3.241
- amino: C#CCC(O)CN, C#C[CH2] + NC[CH]O, 3.268
- methylsulfonyl: C#CCC(O)CS(C)(=O)=O, C#C[CH2] + CS(=O)(=O)C[CH]O, 3.215
- carboxy: C#CCC(O)CC(=O)O, C#C[CH2] + O=C(O)C[CH]O, 3.319
- methoxycarbonyl: C#CCC(O)CC(=O)OC, C#C[CH2] + COC(=O)C[CH]O, 3.312
- azido: C#CCC(O)CN=[N+]=[N-], C#C[CH2] + [N-]=[N+]=NC[CH]O, 3.327
- methylsulfonyloxy: C#CCC(O)COS(C)(=O)=O, C#C[CH2] + CS(=O)(=O)OC[CH]O, 3.181
- carbamoyl: C#CCC(O)CC(N)=O, C#C[CH2] + NC(=O)C[CH]O, 3.298

- fluoromethyl: O=CCC(CF)CCCl, O=[C]CC(CF)CCCl + [H], 3.886
- ethyl: CCC(CC=O)CCCl, CCC(C[C]=O)CCCl + [H], 3.850
- H: O=CCCCCCl, O=[C]CCCCCl + [H], 3.879
- tert-butyl: CC(C)(C)C(CC=O)CCCl, CC(C)(C)C(C[C]=O)CCCl + [H], 3.882
- propargyl: C#CCC(CC=O)CCCl, C#CCC(C[C]=O)CCCl + [H], 3.814
- bromo: O=CCC(Br)CCCl, O=[C]CC(Br)CCCl + [H], 3.874
- isopropenyl: C=C(C)C(CC=O)CCCl, C=C(C)C(C[C]=O)CCCl + [H], 3.875